## Bond dissociation enthalpy by substituent (computed, gas phase, 298.15 K, from a machine-learned potential, ±0.02 eV)

{"substituent": "bromo", "molecule": "Nc1cccc(CCBr)c1", "product": "Nc1c[c]ccc1 + [CH2]CBr", "bond_dissociation_enthalpy_ev": 4.376}
{"substituent": "dimethylamino", "molecule": "CN(C)CCc1cccc(N)c1", "product": "[CH2]CN(C)C + Nc1c[c]ccc1", "bond_dissociation_enthalpy_ev": 4.433}
{"substituent": "cyclopropyl", "molecule": "Nc1cccc(CCC2CC2)c1", "product": "Nc1c[c]ccc1 + [CH2]CC1CC1", "bond_dissociation_enthalpy_ev": 4.462}
{"substituent": "methoxycarbonyl", "molecule": "COC(=O)CCc1cccc(N)c1", "product": "[CH2]CC(=O)OC + Nc1c[c]ccc1", "bond_dissociation_enthalpy_ev": 4.477}
{"substituent": "methylsulfonyl", "molecule": "CS(=O)(=O)CCc1cccc(N)c1", "product": "[CH2]CS(C)(=O)=O + Nc1c[c]ccc1", "bond_dissociation_enthalpy_ev": 4.490}
{"substituent": "trifluoromethyl", "molecule": "Nc1cccc(CCC(F)(F)F)c1", "product": "Nc1c[c]ccc1 + [CH2]CC(F)(F)F", "bond_dissociation_enthalpy_ev": 4.490}
{"substituent": "amino", "molecule": "NCCc1cccc(N)c1", "product": "[CH2]CN + Nc1c[c]ccc1", "bond_dissociation_enthalpy_ev": 4.499}
{"substituent": "acetoxy", "molecule": "CC(=O)OCCc1cccc(N)c1", "product": "[CH2]COC(C)=O + Nc1c[c]ccc1", "bond_dissociation_enthalpy_ev": 4.515}
{"substituent": "phenyl", "molecule": "Nc1cccc(CCc2ccccc2)c1", "product": "Nc1c[c]ccc1 + [CH2]Cc1ccccc1", "bond_dissociation_enthalpy_ev": 4.520}
{"substituent": "cyano", "molecule": "N#CCCc1cccc(N)c1", "product": "[CH2]CC#N + Nc1c[c]ccc1", "bond_dissociation_enthalpy_ev": 4.526}
{"substituent": "nitro", "molecule": "Nc1cccc(CC[N+](=O)[O-])c1", "product": "Nc1c[c]ccc1 + [CH2]C[N+](=O)[O-]", "bond_dissociation_enthalpy_ev": 4.540}
{"substituent": "acetamido", "molecule": "CC(=O)NCCc1cccc(N)c1", "product": "[CH2]CNC(C)=O + Nc1c[c]ccc1", "bond_dissociation_enthalpy_ev": 4.547}

{"substituent": "bromo", "molecule": "C#CCC(=O)CBr", "product": "C#C[CH2] + O=[C]CBr", "bond_dissociation_enthalpy_ev": 3.078}
{"substituent": "H", "molecule": "(2-oxopropyl)acetylene (C#CCC(C)=O)", "product": "C#C[CH2] + C[C]=O", "bond_dissociation_enthalpy_ev": 3.093}
{"substituent": "vinyl", "molecule": "C#CCC(=O)CC=C", "product": "C#C[CH2] + C=CC[C]=O", "bond_dissociation_enthalpy_ev": 3.097}
{"substituent": "benzyl", "molecule": "C#CCC(=O)CCc1ccccc1", "product": "C#C[CH2] + O=[C]CCc1ccccc1", "bond_dissociation_enthalpy_ev": 3.114}
{"substituent": "methylthio", "molecule": "C#CCC(=O)CSC", "product": "C#C[CH2] + CSC[C]=O", "bond_dissociation_enthalpy_ev": 3.138}
{"substituent": "phenyl", "molecule": "C#CCC(=O)Cc1ccccc1", "product": "C#C[CH2] + O=[C]Cc1ccccc1", "bond_dissociation_enthalpy_ev": 3.148}
{"substituent": "carbamoyl", "molecule": "C#CCC(=O)CC(N)=O", "product": "C#C[CH2] + NC(=O)C[C]=O", "bond_dissociation_enthalpy_ev": 3.149}
{"substituent": "acetyl", "molecule": "C#CCC(=O)CC(C)=O", "product": "C#C[CH2] + CC(=O)C[C]=O", "bond_dissociation_enthalpy_ev": 3.160}
{"substituent": "nitrooxy", "molecule": "C#CCC(=O)CO[N+](=O)[O-]", "product": "C#C[CH2] + O=[C]CO[N+](=O)[O-]", "bond_dissociation_enthalpy_ev": 3.170}
{"substituent": "cyano", "molecule": "C#CCC(=O)CC#N", "product": "C#C[CH2] + N#CC[C]=O", "bond_dissociation_enthalpy_ev": 3.191}
{"substituent": "nitroamino", "molecule": "C#CCC(=O)CN[N+](=O)[O-]", "product": "C#C[CH2] + O=[C]CN[N+](=O)[O-]", "bond_dissociation_enthalpy_ev": 3.204}
{"substituent": "hydroxy", "molecule": "C#CCC(=O)CO", "product": "C#C[CH2] + O=[C]CO", "bond_dissociation_enthalpy_ev": 3.214}

{"substituent": "dimethylamino", "molecule": "CCN1CCOC(N(C)C)C1", "product": "CCN1C[CH]OC(N(C)C)C1 + [H]", "bond_dissociation_enthalpy_ev": 4.191}
{"substituent": "isopropyl", "molecule": "CCN1CCOC(C(C)C)C1", "product": "CCN1C[CH]OC(C(C)C)C1 + [H]", "bond_dissociation_enthalpy_ev": 4.206}
{"substituent": "aminomethyl", "molecule": "CCN1CCOC(CN)C1", "product": "CCN1C[CH]OC(CN)C1 + [H]", "bond_dissociation_enthalpy_ev": 4.210}
{"substituent": "ethyl", "molecule": "CCC1CN(CC)CCO1", "product": "CCC1CN(CC)C[CH]O1 + [H]", "bond_dissociation_enthalpy_ev": 4.211}
{"substituent": "methoxy", "molecule": "CCN1CCOC(OC)C1", "product": "CCN1C[CH]OC(OC)C1 + [H]", "bond_dissociation_enthalpy_ev": 4.214}
{"substituent": "mercapto", "molecule": "CCN1CCOC(S)C1", "product": "CCN1C[CH]OC(S)C1 + [H]", "bond_dissociation_enthalpy_ev": 4.225}
{"substituent": "hydroxymethyl", "molecule": "CCN1CCOC(CO)C1", "product": "CCN1C[CH]OC(CO)C1 + [H]", "bond_dissociation_enthalpy_ev": 4.228}
{"substituent": "formyl", "molecule": "CCN1CCOC(C=O)C1", "product": "CCN1C[CH]OC(C=O)C1 + [H]", "bond_dissociation_enthalpy_ev": 4.229}
{"substituent": "acetyl", "molecule": "CCN1CCOC(C(C)=O)C1", "product": "CCN1C[CH]OC(C(C)=O)C1 + [H]", "bond_dissociation_enthalpy_ev": 4.232}
{"substituent": "carbamoyl", "molecule": "CCN1CCOC(C(N)=O)C1", "product": "CCN1C[CH]OC(C(N)=O)C1 + [H]", "bond_dissociation_enthalpy_ev": 4.242}
{"substituent": "acetoxy", "molecule": "CCN1CCOC(OC(C)=O)C1", "product": "CCN1C[CH]OC(OC(C)=O)C1 + [H]", "bond_dissociation_enthalpy_ev": 4.258}
{"substituent": "chloro", "molecule": "CCN1CCOC(Cl)C1", "product": "CCN1C[CH]OC(Cl)C1 + [H]", "bond_dissociation_enthalpy_ev": 4.287}